Enthalpies of isomers, calculated (gas phase, 298.15 K)

C8H12O3 (±0.2 kcal/mol)

isomer              enthalpy above the lowest of these (kcal/mol)
C=CCOC/C=C/CC(=O)O  0.0
C=CCOC/C=C\CC(=O)O  1.2

C8H12N4O5 (±0.3 kcal/mol)

isomer                                 enthalpy above the lowest of these (kcal/mol)
CO[C@@H]1CC[C@](CNc2nnno2)(C(=O)O)O1   0.0
CO[C@@H]1CC[C@@](CNc2nnno2)(C(=O)O)O1  1.1

C13H12N2 (±0.7 kcal/mol)

isomer                    enthalpy above the lowest of these (kcal/mol)
CC(C)c1ccc2ccc(C#N)cc2n1  0.0
C=Cc1ccc(Cc2ccccc2)nn1    39.5

C6H10O3 (±0.19 kcal/mol)

isomer                    enthalpy above the lowest of these (kcal/mol)
O=C(O)[C@@H]1C[C@H]1CCO   0.0
O=C(O)[C@@H]1C[C@@H]1CCO  0.3